Reaction energies, computed (isolated molecules, 298.15 K, machine-learned potential, ±3 kJ/mol)

| reaction | type | ΔH (kJ/mol) |
| --- | --- | --- |
| CC(C)C(CCO)=NO + chlorine, ClCl ⇌ CC(C)(Cl)C(CCO)=NO + hydrogen chloride, Cl | chlorination of a saturated carbon | -128 |
| CC(C)C(CCO)=NO + hydrogen, [H][H] ⇌ CC(C)C(CCO)NO | hydrogenation of the C=N bond | -43 |
| CC(C)C(CCO)=NO + chlorine, ClCl ⇌ CC(C)C(CC(O)Cl)=NO + hydrogen chloride, Cl | chlorination of a saturated carbon | -143 |
| CC(C)C(CCO)=NO ⇌ C=CC(=NO)C(C)C + water, O | loss of water | 38 |